**Calculated conformers (gas phase, atoms numbered as in the SMILES, hydrogens last, ±0.4 kJ/mol)**

CC[C@@H](Cc1cccs1)C(=O)O:

conformer,shape,relative energy (kJ/mol)
1,C1-C2-C3-C4 -63°; C2-C3-C4-C5 -57°; C3-C4-C5-C6 115°; C2-C3-C10-O11 -115°; C3-C10-O12-H24 -179°,0.0
2,C1-C2-C3-C4 -180°; C2-C3-C4-C5 -60°; C3-C4-C5-C6 110°; C2-C3-C10-O11 -58°; C3-C10-O12-H24 179°,0.3
3,C1-C2-C3-C4 178°; C2-C3-C4-C5 -177°; C3-C4-C5-C6 84°; C2-C3-C10-O11 -62°; C3-C10-O12-H24 179°,1.0
4,C1-C2-C3-C4 180°; C2-C3-C4-C5 -180°; C3-C4-C5-C6 -97°; C2-C3-C10-O11 111°; C3-C10-O12-H24 179°,1.9
5,C1-C2-C3-C4 -180°; C2-C3-C4-C5 -60°; C3-C4-C5-C6 111°; C2-C3-C10-O11 120°; C3-C10-O12-H24 -180°,1.9

CCCC[C@@H](Cl)C(F)F:

conformer,shape,relative energy (kJ/mol)
1,C1-C2-C3-C4 179°; C2-C3-C4-C5 177°; C3-C4-C5-Cl6 66°; C4-C5-C7-F8 66°,0.0
2,C1-C2-C3-C4 174°; C2-C3-C4-C5 60°; C3-C4-C5-Cl6 60°; C4-C5-C7-F8 57°,1.2
3,C1-C2-C3-C4 58°; C2-C3-C4-C5 55°; C3-C4-C5-Cl6 62°; C4-C5-C7-F8 66°,2.0
4,C1-C2-C3-C4 -65°; C2-C3-C4-C5 -179°; C3-C4-C5-Cl6 66°; C4-C5-C7-F8 65°,2.3
5,C1-C2-C3-C4 64°; C2-C3-C4-C5 173°; C3-C4-C5-Cl6 -65°; C4-C5-C7-F8 53°,4.6